# Calculated effects of one substituent (isolated molecules, 298.15 K, ±0.5 kcal/mol)

## Bond dissociation enthalpy

substituent: molecule | product | bond dissociation enthalpy (kcal/mol)
- H: CPOc1ccccc1 | C[P]Oc1ccccc1 + [H] | 76.0
- ethyl: CCCPOc1ccccc1 | CCC[P]Oc1ccccc1 + [H] | 76.4
- 2-oxopropyl: CC(=O)CCPOc1ccccc1 | CC(=O)CC[P]Oc1ccccc1 + [H] | 76.6
- methylsulfonyl: CS(=O)(=O)CPOc1ccccc1 | CS(=O)(=O)C[P]Oc1ccccc1 + [H] | 76.9
- ethynyl: C#CCPOc1ccccc1 | C#CC[P]Oc1ccccc1 + [H] | 76.9
- phenyl: c1ccc(CPOc2ccccc2)cc1 | c1ccc(C[P]Oc2ccccc2)cc1 + [H] | 77.5
- acetoxy: CC(=O)OCPOc1ccccc1 | CC(=O)OC[P]Oc1ccccc1 + [H] | 79.0

substituent: molecule | product | bond dissociation enthalpy (kcal/mol)
- formyl: CC(=O)Oc1ccnc(C=O)c1 | CC(=O)Oc1[c]cnc(C=O)c1 + [H] | 114.0
- cyano: CC(=O)Oc1ccnc(C#N)c1 | CC(=O)Oc1[c]cnc(C#N)c1 + [H] | 114.1
- trifluoromethyl: CC(=O)Oc1ccnc(C(F)(F)F)c1 | CC(=O)Oc1[c]cnc(C(F)(F)F)c1 + [H] | 114.1
- methylsulfonyl: CC(=O)Oc1ccnc(S(C)(=O)=O)c1 | CC(=O)Oc1[c]cnc(S(C)(=O)=O)c1 + [H] | 114.2
- aminomethyl: CC(=O)Oc1ccnc(CN)c1 | CC(=O)Oc1[c]cnc(CN)c1 + [H] | 114.2
- vinyl: C=Cc1cc(OC(C)=O)ccn1 | C=Cc1cc(OC(C)=O)[c]cn1 + [H] | 114.3
- acetamido: CC(=O)Nc1cc(OC(C)=O)ccn1 | CC(=O)Nc1cc(OC(C)=O)[c]cn1 + [H] | 114.8
- fluoro: CC(=O)Oc1ccnc(F)c1 | CC(=O)Oc1[c]cnc(F)c1 + [H] | 115.0

## Proton affinity

substituent: molecule | product | proton affinity (kcal/mol)
- fluoro: CNC(=O)NCF | CNC(=[OH+])NCF | 210.7
- chloro: CNC(=O)NCCl | CNC(=[OH+])NCCl | 212.2
- mercapto: CNC(=O)NCS | CNC(=[OH+])NCS | 214.4
- methylsulfonyl: CNC(=O)NCS(C)(=O)=O | CNC(=[OH+])NCS(C)(=O)=O | 217.1
- ethyl: CCCNC(=O)NC | CCCNC(=[OH+])NC | 220.2
- carboxy: CNC(=O)NCC(=O)O | CNC(=[OH+])NCC(=O)O | 220.4
- tert-butyl: CNC(=O)NCC(C)(C)C | CNC(=[OH+])NCC(C)(C)C | 221.7
- hydroxymethyl: CNC(=O)NCCO | CNC(=[OH+])NCCO | 227.5